## Isomers, calculated (isolated molecules, 298.15 K)

### C12H15F (±0.2 kcal/mol)

isomer                         relative enthalpy (kcal/mol)
F[C@@H]1CCC[C@@H](c2ccccc2)C1  0.0
F[C@@H]1CCC[C@H](c2ccccc2)C1   0.1

### C9H14O2 (±0.5 kcal/mol)

isomer               relative enthalpy (kcal/mol)
CC(C)(C)c1ccc(CO)o1  0.0
COCc1ccc(C(C)C)o1    12.3